**Electron affinities of radicals, calculated (isolated molecules, 298.15 K, ±2 kJ/mol)**

radical                    anion                       electron affinity (kJ/mol)
[CH2]S(=O)(=O)c1cc(Cl)no1  [CH2-]S(=O)(=O)c1cc(Cl)no1  295